## Conformers (computed, isolated molecules, atoms numbered as in the SMILES, hydrogens last, ±0.1 kcal/mol)

### C/C=N/C(=O)CCOC

conformer	shape	energy above the lowest (kcal/mol)
1	C2-N3-C4-O5 -60°; N3-C4-C6-C7 -45°; C4-C6-C7-O8 -57°; C6-C7-O8-C9 177°	0.00
2	C2-N3-C4-O5 -54°; N3-C4-C6-C7 -151°; C4-C6-C7-O8 70°; C6-C7-O8-C9 -172°	0.14
3	C2-N3-C4-O5 -61°; N3-C4-C6-C7 -59°; C4-C6-C7-O8 -47°; C6-C7-O8-C9 -68°	0.42
4	C2-N3-C4-O5 59°; N3-C4-C6-C7 102°; C4-C6-C7-O8 -57°; C6-C7-O8-C9 -71°	1.35
5	C2-N3-C4-O5 -51°; N3-C4-C6-C7 87°; C4-C6-C7-O8 -179°; C6-C7-O8-C9 -179°	1.53

### C/C=N\C(=O)CCOC

conformer	shape	energy above the lowest (kcal/mol)
1	C2-N3-C4-O5 -78°; N3-C4-C6-C7 -146°; C4-C6-C7-O8 67°; C6-C7-O8-C9 -174°	0.00
2	C2-N3-C4-O5 -69°; N3-C4-C6-C7 -43°; C4-C6-C7-O8 -57°; C6-C7-O8-C9 177°	0.19
3	C2-N3-C4-O5 -67°; N3-C4-C6-C7 -55°; C4-C6-C7-O8 -50°; C6-C7-O8-C9 -68°	0.97
4	C2-N3-C4-O5 77°; N3-C4-C6-C7 -179°; C4-C6-C7-O8 -179°; C6-C7-O8-C9 179°	1.27

### NCc1ncn[nH]1

conformer	shape	energy above the lowest (kcal/mol)
1	H8-N1-C2-C3 -80°; N1-C2-C3-N4 159°	0.00
2	H8-N1-C2-C3 57°; N1-C2-C3-N4 0°	2.10

### COC(=O)c1c(C(F)(F)F)ccnc1/C=N/[C@H]1CCCCCNC1

conformer	shape	energy above the lowest (kcal/mol)
1	C1-O2-C3-O4 3°; O2-C3-C5-C6 -92°; C5-C6-C7-F8 160°; N13-C14-C15-N16 172°; C15-N16-C17-C18 107°	0.00
2	C1-O2-C3-O4 -6°; O2-C3-C5-C6 102°; C5-C6-C7-F8 -40°; N13-C14-C15-N16 174°; C15-N16-C17-C18 119°	0.19
3	C1-O2-C3-O4 -3°; O2-C3-C5-C6 107°; C5-C6-C7-F8 -42°; N13-C14-C15-N16 159°; C15-N16-C17-C18 96°	1.98
4	C1-O2-C3-O4 7°; O2-C3-C5-C6 -102°; C5-C6-C7-F8 -81°; N13-C14-C15-N16 -172°; C15-N16-C17-C18 -26°	3.15
5	C1-O2-C3-O4 3°; O2-C3-C5-C6 -73°; C5-C6-C7-F8 -157°; N13-C14-C15-N16 158°; C15-N16-C17-C18 -85°	3.27

### COC(=O)c1c(C(F)(F)F)ccnc1/C=N\[C@H]1CCCCCNC1

conformer	shape	energy above the lowest (kcal/mol)
1	C1-O2-C3-O4 -3°; O2-C3-C5-C6 -63°; C5-C6-C7-F8 85°; N13-C14-C15-N16 54°; C15-N16-C17-C18 131°	0.00
2	C1-O2-C3-O4 4°; O2-C3-C5-C6 61°; C5-C6-C7-F8 36°; N13-C14-C15-N16 -55°; C15-N16-C17-C18 106°	1.60
3	C1-O2-C3-O4 2°; O2-C3-C5-C6 -117°; C5-C6-C7-F8 -82°; N13-C14-C15-N16 -76°; C15-N16-C17-C18 159°	2.00
4	C1-O2-C3-O4 3°; O2-C3-C5-C6 62°; C5-C6-C7-F8 37°; N13-C14-C15-N16 -74°; C15-N16-C17-C18 107°	2.36

### Cc1nnccc1C(C)C

conformer	shape	energy above the lowest (kcal/mol)
1	C6-C7-C8-C9 -62°	0.00
2	C6-C7-C8-C9 128°	1.81